# Enthalpies of isomers (calculated, isolated molecules, 298.15 K)

## C3H8BNO4Si (±0.8 kJ/mol)

isomer: relative enthalpy (kJ/mol)
O=C(C[SiH3])O/N=C/B(O)O: 0
O=C(C[SiH3])O/N=C\B(O)O: 3

## C5H10BrNO (±0.8 kJ/mol)

NCC[C@H](Br)[C@H]1CO1: 0
NCC[C@H](Br)[C@@H]1CO1: 4

## C13H19N7O3 (±4 kJ/mol)

C[C@](NC(=O)[C@H]1CCCNC1)(c1nnn(CO)n1)c1ncco1: 0
Cn1nnc([C@H](O)C[C@H]2O[C@@H](Nc3ccncn3)C[C@@H]2CO)n1: 1
COC(=O)N(C(C)=O)[C@H]1C[C@H]2CCN[C@@H](/N=N/c3cnn[nH]3)[C@H]21: 109
N[C@]12CC[C@H](Nc3cnncn3)C[C@H]1CO[C@@H]2/C=N\O/C=N\O: 316

## C6H10S3 (±0.8 kJ/mol)

C=C[C@H](S)S/C=C\SC: 0
C=C[C@H](S)S/C=C/SC: 0